Enthalpies of homolysis of CCP(CC)c1cc(C=NO)c(NN)c(NO)c1F (computed, gas phase, 298.15 K, from a machine-learned potential, ±3 kJ/mol)

bond,radicals formed,enthalpy of homolysis (kJ/mol)
N-O,CCP(CC)c1cc(C=NO)c(NN)c([NH])c1F + [OH],175
N-N,CCP(CC)c1cc(C=NO)c([NH])c(NO)c1F + [NH2],208
N-O,CCP(CC)c1cc(C=[N])c(NN)c(NO)c1F + [OH],259
C-P,[CH2]C + CC[P]c1cc(C=NO)c(NN)c(NO)c1F,294
O-H,CCP(CC)c1cc(C=NO)c(NN)c(N[O])c1F + [H],314
N-H,CCP(CC)c1cc(C=NO)c(N[NH])c(NO)c1F + [H],325
N-H,CCP(CC)c1cc(C=NO)c(NN)c([N]O)c1F + [H],333
N-H,CCP(CC)c1cc(C=NO)c([N]N)c(NO)c1F + [H],333
C-N,CCP(CC)c1cc(C=NO)c(NN)[c]c1F + [NH]O,344
C-C,[CH3] + [CH2]P(CC)c1cc(C=NO)c(NN)c(NO)c1F,354
C-N,CCP(CC)c1cc(C=NO)[c]c(NO)c1F + [NH]N,358
O-H,CCP(CC)c1cc(C=N[O])c(NN)c(NO)c1F + [H],360
C-P,CC[P]CC + NNc1c(C=NO)c[c]c(F)c1NO,375
C-H,C[CH]P(CC)c1cc(C=NO)c(NN)c(NO)c1F + [H],399
C-H,[CH2]CP(CC)c1cc(C=NO)c(NN)c(NO)c1F + [H],417
C-H,CCP(CC)c1cc([C]=NO)c(NN)c(NO)c1F + [H],439
C-C,CCP(CC)c1c[c]c(NN)c(NO)c1F + [CH]=NO,470
C-H,CCP(CC)c1[c]c(C=NO)c(NN)c(NO)c1F + [H],474
C-F,CCP(CC)c1[c]c(NO)c(NN)c(C=NO)c1 + [F],514